Bond dissociation enthalpies of FC(F)(F)c1ccc(-c2ccncn2)cc1 (calculated, gas phase, 298.15 K, ±3 kJ/mol)

{"bond": "C-F", "radicals_formed": "fluorine atom, [F] + F[C](F)c1ccc(-c2ccncn2)cc1", "bond_dissociation_enthalpy_kj_per_mol": 491}
{"bond": "C-H", "radicals_formed": "FC(F)(F)c1c[c]c(-c2ccncn2)cc1 + hydrogen atom, [H]", "bond_dissociation_enthalpy_kj_per_mol": 481}
{"bond": "C-H", "radicals_formed": "FC(F)(F)c1[c]cc(-c2ccncn2)cc1 + hydrogen atom, [H]", "bond_dissociation_enthalpy_kj_per_mol": 478}
{"bond": "C-C", "radicals_formed": "FC(F)(F)c1cc[c]cc1 + [c]1ccncn1", "bond_dissociation_enthalpy_kj_per_mol": 477}
{"bond": "C-H", "radicals_formed": "FC(F)(F)c1ccc(-c2[c]cncn2)cc1 + hydrogen atom, [H]", "bond_dissociation_enthalpy_kj_per_mol": 472}
{"bond": "C-C", "radicals_formed": "F[C](F)F + [c]1ccc(-c2ccncn2)cc1", "bond_dissociation_enthalpy_kj_per_mol": 461}
{"bond": "C-H", "radicals_formed": "FC(F)(F)c1ccc(-c2ccn[c]n2)cc1 + hydrogen atom, [H]", "bond_dissociation_enthalpy_kj_per_mol": 455}
{"bond": "C-H", "radicals_formed": "FC(F)(F)c1ccc(-c2c[c]ncn2)cc1 + hydrogen atom, [H]", "bond_dissociation_enthalpy_kj_per_mol": 448}